## Computed bond strengths (isolated molecules, 298.15 K, some bonds left out, ±2 kJ/mol)

### COC(=O)C(N)C(C)=O

bond	radicals formed	bond dissociation enthalpy (kJ/mol)
N-H	COC(=O)C([NH])C(C)=O + [H]	422.8
C-O	C[O] + CC(=O)C(N)[C]=O	420.9
C-H	[CH2]OC(=O)C(N)C(C)=O + [H]	417.7
C-H	[CH2]C(=O)C(N)C(=O)OC + [H]	405.5
C-C	COC(=O)C(N)[C]=O + [CH3]	357.1
C-N	COC(=O)[CH]C(C)=O + [NH2]	328.8
C-H	COC(=O)[C](N)C(C)=O + [H]	295.2
C-C	COC(=O)[CH]N + C[C]=O	263.2

### COC(=O)C(N)C(C)C

bond	radicals formed	bond dissociation enthalpy (kJ/mol)
C-H	[CH2]C(C)C(N)C(=O)OC + [H]	427.6
N-H	COC(=O)C([NH])C(C)C + [H]	421.6
C-O	C[O] + CC(C)C(N)[C]=O	416.8
C-H	[CH2]OC(=O)C(N)C(C)C + [H]	416.0
C-H	COC(=O)C(N)[C](C)C + [H]	406.7
C-C	C[CH]C(N)C(=O)OC + [CH3]	373.4
C-C	CO[C]=O + CC(C)[CH]N	363.7
C-N	COC(=O)[CH]C(C)C + [NH2]	336.7
C-H	COC(=O)[C](N)C(C)C + [H]	334.6
C-C	COC(=O)[CH]N + C[CH]C	289.3

### COC(=O)C(N)C(F)(F)F

bond	radicals formed	bond dissociation enthalpy (kJ/mol)
C-F	COC(=O)C(N)[C](F)F + [F]	530.5
N-H	COC(=O)C([NH])C(F)(F)F + [H]	437.0
C-O	C[O] + NC([C]=O)C(F)(F)F	423.0
C-H	[CH2]OC(=O)C(N)C(F)(F)F + [H]	419.1
C-O	[CH3] + NC(C([O])=O)C(F)(F)F	376.5
C-N	COC(=O)[CH]C(F)(F)F + [NH2]	358.8
C-C	CO[C]=O + N[CH]C(F)(F)F	345.0
C-H	COC(=O)[C](N)C(F)(F)F + [H]	342.9
C-C	COC(=O)[CH]N + F[C](F)F	324.4

### COC(=O)C(N)C=O

bond	radicals formed	bond dissociation enthalpy (kJ/mol)
N-H	COC(=O)C([NH])C=O + [H]	435.8
C-O	C[O] + NC([C]=O)C=O	421.4
C-H	[CH2]OC(=O)C(N)C=O + [H]	418.9
C-H	COC(=O)C(N)[C]=O + [H]	378.6
C-N	COC(=O)[CH]C=O + [NH2]	325.4
C-H	COC(=O)[C](N)C=O + [H]	286.9
C-C	CO[C]=O + N[CH]C=O	281.5
C-C	COC(=O)[CH]N + [CH]=O	264.8

### COC(=O)C(N)N

bond	radicals formed	bond dissociation enthalpy (kJ/mol)
N-H	COC(=O)C([NH])N + [H]	428.2
C-H	[CH2]OC(=O)C(N)N + [H]	417.0
C-O	C[O] + NC(N)[C]=O	416.3
C-C	CO[C]=O + N[CH]N	357.0
C-H	COC(=O)[C](N)N + [H]	315.0
C-N	COC(=O)[CH]N + [NH2]	290.4

### COC(=O)C(N)N(C)C

bond	radicals formed	bond dissociation enthalpy (kJ/mol)
N-H	COC(=O)C([NH])N(C)C + [H]	430.3
C-O	C[O] + CN(C)C(N)[C]=O	416.8
C-H	[CH2]OC(=O)C(N)N(C)C + [H]	416.7
C-H	[CH2]N(C)C(N)C(=O)OC + [H]	388.9
C-C	CO[C]=O + CN(C)[CH]N	355.0
C-N	C[N]C(N)C(=O)OC + [CH3]	334.5
C-H	COC(=O)[C](N)N(C)C + [H]	333.2
C-N	COC(=O)[CH]N(C)C + [NH2]	295.0
C-N	COC(=O)[CH]N + C[N]C	258.8